## Proton affinities, calculated (isolated molecules, 298.15 K, ±3 kJ/mol)

### C=CC(CC(C=C)c1ccc(Cl)cc1)B(O)O

ion formed,atom,proton affinity (kJ/mol)
C=CC(CC(C=C)c1ccc(Cl)cc1)B(O)[OH2+],O,809.7

### C=CC(CC(C=C)c1ccc(F)cc1)B(O)O

ion formed,atom,proton affinity (kJ/mol)
C=CC(CC(C=C)c1ccc(F)cc1)B(O)[OH2+],O,806.1

### C=CC(CC(C=C)c1ccc(OC)cc1)C(N)=O

ion formed,atom,proton affinity (kJ/mol)
C=CC(CC(C=C)c1ccc(OC)cc1)C(N)=[OH+],O,910.9
C=CC(CC(C=C)c1ccc([OH+]C)cc1)C(N)=O,O,808.4